**Calculated enthalpies of isomers (isolated molecules, 298.15 K, from a machine-learned potential, ±0.3 kcal/mol)**

**C8H12O3S**

isomer,ΔH relative to the lowest isomer listed (kcal/mol)
COC(=O)[C@]12CCC[C@H]1SCO2,0.0
COC(=O)[C@]12CCC[C@@H]1SCO2,12.8

**C7H13OP**

isomer,ΔH relative to the lowest isomer listed (kcal/mol)
C=CCC[P@H]CC(C)=O,0.0
CP(C)C(=O)CC1CC1,5.5
CP(C)C=C=CCCO,20.0

**C15H20O3S**

isomer,ΔH relative to the lowest isomer listed (kcal/mol)
CC(=O)[C@H]1CCCC[C@@H]2CSC[C@]21Oc1ccoc1,0.0
CC(=O)[C@H]1CCCC[C@@H]2CSC[C@@]21Oc1ccoc1,0.6
CC(=O)[C@H]1CCCC[C@H]2CSC[C@]21Oc1ccoc1,0.8
CC(=O)[C@H]1CCCC[C@H]2CSC[C@@]21Oc1ccoc1,1.4

**C14H17NO2**

isomer,ΔH relative to the lowest isomer listed (kcal/mol)
C=C[C@H](CC(=O)O)C[C@H](C=C)c1ccncc1,0.0
C=C[C@H](CC(=O)O)C[C@@H](C=C)c1ccncc1,0.7